**Calculated reaction enthalpies from bond strengths (isolated molecules, 298.15 K, bond dissociation enthalpies in kJ/mol, machine-learned potential, ±2 kJ/mol)**

COC(=O)c1ccnc(C(F)(F)F)n1 + ClCl -> COC(=O)c1nc(C(F)(F)F)ncc1Cl + Cl; broken C-H in COC(=O)c1ccnc(C(F)(F)F)n1 489, Cl-Cl in ClCl 242; formed C-Cl in COC(=O)c1nc(C(F)(F)F)ncc1Cl 396, H-Cl in Cl 431; ΔH 731 - 827 = -96 kJ/mol

COCc1ccc(N)s1 + CCl -> CCOC + Nc1ccc(Cl)s1; broken C-C in COCc1ccc(N)s1 437, C-Cl in CCl 350; formed C-C in CCOC 365, C-Cl in Nc1ccc(Cl)s1 409; ΔH 787 - 774 = 13 kJ/mol